Computed bond lengths and angles (isolated molecules, atoms numbered as in the SMILES, hydrogens last)

CC(=O)CC(=S)c1ccc(Cl)cc1

bond: length (Å)
- C1-C2: 1.503
- C2=O3: 1.210
- C2-C4: 1.529
- C4-C5: 1.510
- C5=S6: 1.634
- C5-C7: 1.476
- C7:C8: 1.402
- C8:C9: 1.389
- C9:C10: 1.387
- C10-Cl11: 1.726
- C10:C12: 1.393
- C12:C13: 1.382
- C13:C7: 1.403
- C1-H14: 1.085
- C1-H15: 1.091
- C1-H16: 1.089
- C4-H17: 1.089
- C4-H18: 1.089
- C8-H19: 1.080
- C9-H20: 1.079
- C12-H21: 1.080
- C13-H22: 1.080

angle: value (degrees)
- C1-C2-O3: 122.5
- C1-C2-C4: 116.9
- O3-C2-C4: 120.6
- C2-C4-C5: 113.1
- C4-C5-S6: 119.8
- C4-C5-C7: 117.0
- S6-C5-C7: 123.2
- C5-C7-C8: 120.9
- C5-C7-C13: 120.7
- C8-C7-C13: 118.4
- C7-C8-C9: 121.0
- C8-C9-C10: 119.3
- C9-C10-Cl11: 119.6
- C9-C10-C12: 121.0

CC(=O)OCC(=O)NC[SiH3]

bond: length (Å)
- C1-C2: 1.498
- C2=O3: 1.201
- C2-O4: 1.353
- O4-C5: 1.432
- C5-C6: 1.513
- C6=O7: 1.219
- C6-N8: 1.348
- N8-C9: 1.455
- C9-Si10: 1.884
- C1-H11: 1.088
- C1-H12: 1.084
- C1-H13: 1.088
- C5-H14: 1.088
- C5-H15: 1.088
- N8-H16: 1.004
- C9-H17: 1.090
- C9-H18: 1.090
- Si10-H19: 1.473
- Si10-H20: 1.476
- Si10-H21: 1.478

angle: value (degrees)
- C1-C2-O3: 126.2
- C1-C2-O4: 110.9
- O3-C2-O4: 122.9
- C2-O4-C5: 114.8
- O4-C5-C6: 110.3
- C5-C6-O7: 119.3
- C5-C6-N8: 116.4
- O7-C6-N8: 124.2
- C6-N8-C9: 121.4
- N8-C9-Si10: 111.5

O=C(O)[C@@H]1C(=O)OC[C@@H]1Cl

bond: length (Å)
- O1=C2: 1.197
- C2-O3: 1.329
- C2-C4: 1.523
- C4-C5: 1.516
- C5=O6: 1.202
- C5-O7: 1.339
- O7-C8: 1.443
- C8-C9: 1.522
- C9-Cl10: 1.782
- C9-C4: 1.519
- O3-H11: 0.977
- C4-H12: 1.096
- C8-H13: 1.090
- C8-H14: 1.083
- C9-H15: 1.083

angle: value (degrees)
- O1-C2-O3: 123.2
- O1-C2-C4: 120.4
- O3-C2-C4: 116.3
- C2-C4-C5: 117.7
- C2-C4-C9: 116.6
- C5-C4-C9: 101.8
- C4-C5-O6: 127.2
- C4-C5-O7: 109.4
- O6-C5-O7: 123.4
- C5-O7-C8: 109.9
- O7-C8-C9: 105.2
- C8-C9-Cl10: 109.7
- C8-C9-C4: 100.3
- Cl10-C9-C4: 110.4